Enthalpies of isomers (calculated, gas phase, 298.15 K):

C14H17F3O (±1.2 kJ/mol)

| isomer | enthalpy above the lowest of these (kJ/mol) |
| --- | --- |
| CO[C@H]1CC[C@H](c2ccc(C(F)(F)F)cc2)CC1 | 1 |
| CO[C@H]1CC[C@@H](c2ccc(C(F)(F)F)cc2)CC1 | 0 |

C5H11NO3 (±1.7 kJ/mol)

| isomer | enthalpy above the lowest of these (kJ/mol) |
| --- | --- |
| COC(C)(C)C[N+](=O)[O-] | 333 |
| CC(C)(CO)C[N+](=O)[O-] | 286 |
| CC(=O)O[C@@H](N)CCO | 4 |
| CC(=O)O[C@@H](O)CCN | 0 |

C9H12O (±0.8 kJ/mol)

| isomer | enthalpy above the lowest of these (kJ/mol) |
| --- | --- |
| C[C@@H]1CC[C@@H]1c1ccco1 | 3 |
| C[C@@H]1CC[C@H]1c1ccco1 | 0 |

C7H14OSSi (±0.8 kJ/mol)

| isomer | enthalpy above the lowest of these (kJ/mol) |
| --- | --- |
| C[S@@](=O)[C@H]1C=C1[Si](C)(C)C | 3 |
| C[S@@](=O)[C@@H]1C=C1[Si](C)(C)C | 0 |

C9H16N2O2 (±1 kJ/mol)

| isomer | enthalpy above the lowest of these (kJ/mol) |
| --- | --- |
| C=C[C@@H](COC)N/C=C/NC(C)=O | 12 |
| C=C[C@@H](COC)N/C=C\NC(C)=O | 0 |

C13H13NO (±1 kJ/mol)

| isomer | enthalpy above the lowest of these (kJ/mol) |
| --- | --- |
| C=C(CC#N)CO/C=C/c1ccccc1 | 2 |
| C=C(CC#N)CO/C=C\c1ccccc1 | 0 |